# Effects of one substituent (computed, gas phase, 298.15 K, from a machine-learned potential, ±0.5 kcal/mol)

## Bond dissociation enthalpy

substituent	molecule	product	bond dissociation enthalpy (kcal/mol)
fluoromethyl	CC(C)(C)C(N)(O)CCF	CC(C)(C)[C](N)O + [CH2]CF	84.7
benzyl	CC(C)(C)C(N)(O)CCc1ccccc1	CC(C)(C)[C](N)O + [CH2]Cc1ccccc1	83.1
dihydroxyboryl	CC(C)(C)C(N)(O)CB(O)O	CC(C)(C)[C](N)O + [CH2]B(O)O	83.6
dimethylamino	CN(C)CC(N)(O)C(C)(C)C	[CH2]N(C)C + CC(C)(C)[C](N)O	76.4
4-pyridyl	CC(C)(C)C(N)(O)Cc1ccncc1	CC(C)(C)[C](N)O + [CH2]c1ccncc1	74.0

substituent	molecule	product	bond dissociation enthalpy (kcal/mol)
amino	NCc1cccc(O)c1	[CH2]N + Oc1c[c]ccc1	95.5
4-cyanophenyl	N#Cc1ccc(Cc2cccc(O)c2)cc1	[CH2]c1ccc(C#N)cc1 + Oc1c[c]ccc1	90.2
methyl	CCc1cccc(O)c1	[CH2]C + Oc1c[c]ccc1	102.2
carboxymethyl	O=C(O)CCc1cccc(O)c1	[CH2]CC(=O)O + Oc1c[c]ccc1	103.4
propargyl	C#CCCc1cccc(O)c1	C#CC[CH2] + Oc1c[c]ccc1	103.7

## Hydrolysis of the C(=O)-O bond with O

substituent	molecule	product	reaction enthalpy (kcal/mol)
chloro	CCCOC(=O)C(O)Cl	CCCO + O=C(O)C(O)Cl	6.5
amino	CCCOC(=O)C(N)O	CCCO + NC(O)C(=O)O	4.4
methylsulfonyl	CCCOC(=O)C(O)S(C)(=O)=O	CCCO + CS(=O)(=O)C(O)C(=O)O	6.4
aminomethyl	CCCOC(=O)C(O)CN	CCCO + NCC(O)C(=O)O	3.6
carbamoyl	CCCOC(=O)C(O)C(N)=O	CCCO + NC(=O)C(O)C(=O)O	1.5